**Conformers, calculated (isolated molecules, atoms numbered as in the SMILES, hydrogens last, from a machine-learned potential, ±0.1 kcal/mol)**

C(=C/[C@H]1CO1)/C=N/C1CCC1

conformer	shape	ΔE (kcal/mol)
1	C1-C2-C3-C4 149°; C2-C1-C6-N7 -178°; C6-N7-C8-C9 -129°	0.00
2	C1-C2-C3-C4 150°; C2-C1-C6-N7 -180°; C6-N7-C8-C9 -133°	0.02
3	C1-C2-C3-C4 -80°; C2-C1-C6-N7 179°; C6-N7-C8-C9 -130°	0.87
4	C1-C2-C3-C4 -78°; C2-C1-C6-N7 178°; C6-N7-C8-C9 -132°	0.89
5	C1-C2-C3-C4 137°; C2-C1-C6-N7 -18°; C6-N7-C8-C9 -128°	1.09

C(=C/[C@H]1CO1)/C=N\C1CCC1

conformer	shape	ΔE (kcal/mol)
1	C1-C2-C3-C4 147°; C2-C1-C6-N7 -174°; C6-N7-C8-C9 174°	0.00
2	C1-C2-C3-C4 146°; C2-C1-C6-N7 -175°; C6-N7-C8-C9 178°	0.03
3	C1-C2-C3-C4 163°; C2-C1-C6-N7 59°; C6-N7-C8-C9 -124°	1.04